Computed heats of reaction (isolated molecules, 298.15 K, ±0.03 eV)

reaction	ΔH (eV)	ΔG (eV)
COC(=O)c1c[nH]c(C#N)n1 + methane (C) ⇌ methyl formate (COC=O) + Cc1c[nH]c(C#N)n1	0.269	0.169
COC(=O)c1c[nH]c(C#N)n1 + nitric acid (O[N+](=O)[O-]) ⇌ COC(=O)c1nc(C#N)[nH]c1[N+](=O)[O-] + water (O)	-0.778	-0.721
COC(=O)c1c[nH]c(C#N)n1 + water (O) ⇌ COC(=O)c1c[nH]c(C(N)=O)n1	-1.234	-0.740
COC(=O)c1c[nH]c(C#N)n1 + chlorine (ClCl) ⇌ COC(=O)c1nc(C#N)[nH]c1Cl + hydrogen chloride (Cl)	-1.020	-0.996
COC(=O)c1c[nH]c(C#N)n1 + chlorine (ClCl) ⇌ N#Cc1nc(C(=O)OCCl)c[nH]1 + hydrogen chloride (Cl)	-1.203	-1.166
COC(=O)c1c[nH]c(C#N)n1 + methane (C) ⇌ hydrogen cyanide (C#N) + COC(=O)c1c[nH]c(C)n1	0.079	0.036
COC(=O)c1c[nH]c(C#N)n1 + water (O) ⇌ methanol (CO) + N#Cc1nc(C(=O)O)c[nH]1	0.187	0.148
COC(=O)c1c[nH]c(C(=O)O)n1 + methylamine (CN) ⇌ CNC(=O)c1nc(C(=O)OC)c[nH]1 + water (O)	-0.490	-0.473
COC(=O)c1c[nH]c(C(=O)O)n1 + methane (C) ⇌ methyl formate (COC=O) + Cc1c[nH]c(C(=O)O)n1	0.290	0.188
COC(=O)c1c[nH]c(C(=O)O)n1 + water (O) ⇌ methanol (CO) + O=C(O)c1c[nH]c(C(=O)O)n1	0.223	0.173
COC(=O)c1c[nH]c(C(=O)O)n1 + nitric acid (O[N+](=O)[O-]) ⇌ COC(=O)c1nc(C(=O)O)[nH]c1[N+](=O)[O-] + water (O)	-0.781	-0.728
COC(=O)c1c[nH]c(C(=O)O)n1 + methane (C) ⇌ COC(=O)c1c[nH]c(C)n1 + formic acid (O=CO)	0.369	0.243
COC(=O)c1c[nH]c(C(=O)O)n1 + methanol (CO) ⇌ COC(=O)c1c[nH]c(C(=O)OC)n1 + water (O)	-0.141	-0.097
COC(=O)c1c[nH]c(C(=O)O)n1 + chlorine (ClCl) ⇌ COC(=O)c1nc(C(=O)O)[nH]c1Cl + hydrogen chloride (Cl)	-1.027	-1.004
COC(=O)c1c[nH]c(C(=O)O)n1 + chlorine (ClCl) ⇌ O=C(OCCl)c1c[nH]c(C(=O)O)n1 + hydrogen chloride (Cl)	-1.205	-1.164
COC(=O)c1c[nH]c(C(C)(C)C)n1 + chlorine (ClCl) ⇌ COC(=O)c1c[nH]c(C(C)(C)CCl)n1 + hydrogen chloride (Cl)	-1.270	-1.233
COC(=O)c1c[nH]c(C(C)(C)C)n1 + nitric acid (O[N+](=O)[O-]) ⇌ COC(=O)c1nc(C(C)(C)C)[nH]c1[N+](=O)[O-] + water (O)	-0.982	-0.922
COC(=O)c1c[nH]c(C(C)(C)C)n1 + water (O) ⇌ CC(C)(C)c1nc(C(=O)O)c[nH]1 + methanol (CO)	0.130	0.086
COC(=O)c1c[nH]c(C(C)(C)C)n1 + methane (C) ⇌ methyl formate (COC=O) + Cc1c[nH]c(C(C)(C)C)n1	0.379	0.269
COC(=O)c1c[nH]c(C(C)(C)C)n1 + chlorine (ClCl) ⇌ CC(C)(C)c1nc(C(=O)OCCl)c[nH]1 + hydrogen chloride (Cl)	-1.230	-1.195
COC(=O)c1c[nH]c(C(C)(C)C)n1 + chlorine (ClCl) ⇌ COC(=O)c1nc(C(C)(C)C)[nH]c1Cl + hydrogen chloride (Cl)	-1.067	-1.048
COC(=O)c1c[nH]c(C(F)(F)F)n1 + methane (C) ⇌ COC(=O)c1c[nH]c(C)n1 + fluoroform (FC(F)F)	-0.036	-0.135
COC(=O)c1c[nH]c(C(F)(F)F)n1 + chlorine (ClCl) ⇌ O=C(OCCl)c1c[nH]c(C(F)(F)F)n1 + hydrogen chloride (Cl)	-1.210	-1.169
COC(=O)c1c[nH]c(C(F)(F)F)n1 + chlorine (ClCl) ⇌ COC(=O)c1nc(C(F)(F)F)[nH]c1Cl + hydrogen chloride (Cl)	-1.025	-0.998
COC(=O)c1c[nH]c(C(F)(F)F)n1 + nitric acid (O[N+](=O)[O-]) ⇌ COC(=O)c1nc(C(F)(F)F)[nH]c1[N+](=O)[O-] + water (O)	-0.812	-0.750
COC(=O)c1c[nH]c(C(F)(F)F)n1 + water (O) ⇌ methanol (CO) + O=C(O)c1c[nH]c(C(F)(F)F)n1	0.174	0.135
COC(=O)c1c[nH]c(C(F)(F)F)n1 + methane (C) ⇌ methyl formate (COC=O) + Cc1c[nH]c(C(F)(F)F)n1	0.286	0.182
COC(=O)c1c[nH]c(C2CC2)n1 + nitric acid (O[N+](=O)[O-]) ⇌ COC(=O)c1nc(C2CC2)[nH]c1[N+](=O)[O-] + water (O)	-0.979	-0.918
COC(=O)c1c[nH]c(C2CC2)n1 + water (O) ⇌ methanol (CO) + O=C(O)c1c[nH]c(C2CC2)n1	0.128	0.089
COC(=O)c1c[nH]c(C2CC2)n1 + hydrogen ([H][H]) ⇌ CCCc1nc(C(=O)OC)c[nH]1	-1.528	-1.186
COC(=O)c1c[nH]c(C2CC2)n1 + chlorine (ClCl) ⇌ COC(=O)c1c[nH]c(C2(Cl)CC2)n1 + hydrogen chloride (Cl)	-1.265	-1.222
COC(=O)c1c[nH]c(C2CC2)n1 + hydrogen ([H][H]) ⇌ COC(=O)c1c[nH]c(C(C)C)n1	-1.575	-1.232
COC(=O)c1c[nH]c(C2CC2)n1 + chlorine (ClCl) ⇌ COC(=O)c1nc(C2CC2)[nH]c1Cl + hydrogen chloride (Cl)	-1.066	-1.042
COC(=O)c1c[nH]c(C2CC2)n1 + chlorine (ClCl) ⇌ COC(=O)c1c[nH]c(C2CC2Cl)n1 + hydrogen chloride (Cl)	-1.218	-1.191
COC(=O)c1c[nH]c(C2CC2)n1 + methane (C) ⇌ methyl formate (COC=O) + Cc1c[nH]c(C2CC2)n1	0.360	0.257
COC(=O)c1c[nH]c(C=O)n1 + water (O) ⇌ COC(=O)c1c[nH]c(C(O)O)n1	-0.174	0.304
COC(=O)c1c[nH]c(C=O)n1 + chlorine (ClCl) ⇌ COC(=O)c1nc(C=O)[nH]c1Cl + hydrogen chloride (Cl)	-1.041	-1.017
COC(=O)c1c[nH]c(C=O)n1 + hydroxylamine (NO) ⇌ COC(=O)c1c[nH]c(C=NO)n1 + water (O)	-0.615	-0.539
COC(=O)c1c[nH]c(C=O)n1 + nitric acid (O[N+](=O)[O-]) ⇌ COC(=O)c1nc(C=O)[nH]c1[N+](=O)[O-] + water (O)	-0.805	-0.750
COC(=O)c1c[nH]c(C=O)n1 + methane (C) ⇌ methyl formate (COC=O) + Cc1c[nH]c(C=O)n1	0.298	0.197
COC(=O)c1c[nH]c(C=O)n1 + methylamine (CN) ⇌ CN=Cc1nc(C(=O)OC)c[nH]1 + water (O)	-0.313	-0.260
COC(=O)c1c[nH]c(C=O)n1 + methanol (CO) ⇌ COC(=O)c1c[nH]c(C(O)OC)n1	-0.402	0.144
COC(=O)c1c[nH]c(C=O)n1 + chlorine (ClCl) ⇌ O=Cc1nc(C(=O)OCCl)c[nH]1 + hydrogen chloride (Cl)	-1.213	-1.176
COC(=O)c1c[nH]c(CN)n1 + nitric acid (O[N+](=O)[O-]) ⇌ COC(=O)c1nc(CN)[nH]c1[N+](=O)[O-] + water (O)	-0.952	-0.896
COC(=O)c1c[nH]c(CN)n1 + methane (C) ⇌ methyl formate (COC=O) + Cc1c[nH]c(CN)n1	0.367	0.265
COC(=O)c1c[nH]c(CN)n1 + chlorine (ClCl) ⇌ COC(=O)c1c[nH]c(C(N)Cl)n1 + hydrogen chloride (Cl)	-1.373	-1.344
COC(=O)c1c[nH]c(CN)n1 + chlorine (ClCl) ⇌ COC(=O)c1nc(CN)[nH]c1Cl + hydrogen chloride (Cl)	-1.066	-1.045
COC(=O)c1c[nH]c(CN)n1 + methane (C) ⇌ methylamine (CN) + COC(=O)c1c[nH]c(C)n1	0.253	0.141
COC(=O)c1c[nH]c(CN)n1 + chlorine (ClCl) ⇌ NCc1nc(C(=O)OCCl)c[nH]1 + hydrogen chloride (Cl)	-1.242	-1.204
COC(=O)c1c[nH]c(CN)n1 + water (O) ⇌ methanol (CO) + NCc1nc(C(=O)O)c[nH]1	0.117	0.078
COC(=O)c1c[nH]c(CO)n1 + methane (C) ⇌ methanol (CO) + COC(=O)c1c[nH]c(C)n1	0.205	0.099
COC(=O)c1c[nH]c(CO)n1 + chlorine (ClCl) ⇌ COC(=O)c1c[nH]c(C(O)Cl)n1 + hydrogen chloride (Cl)	-1.426	-1.382
COC(=O)c1c[nH]c(CO)n1 + chlorine (ClCl) ⇌ O=C(OCCl)c1c[nH]c(CO)n1 + hydrogen chloride (Cl)	-1.242	-1.218
COC(=O)c1c[nH]c(CO)n1 + water (O) ⇌ methanol (CO) + O=C(O)c1c[nH]c(CO)n1	0.122	0.073
COC(=O)c1c[nH]c(CO)n1 + nitric acid (O[N+](=O)[O-]) ⇌ COC(=O)c1nc(CO)[nH]c1[N+](=O)[O-] + water (O)	-0.944	-0.896
COC(=O)c1c[nH]c(CO)n1 + chlorine (ClCl) ⇌ COC(=O)c1nc(CO)[nH]c1Cl + hydrogen chloride (Cl)	-1.059	-1.036
COC(=O)c1c[nH]c(CO)n1 + methane (C) ⇌ methyl formate (COC=O) + Cc1c[nH]c(CO)n1	0.349	0.245
COC(=O)c1c[nH]c(CO)n1 ⇌ COC(=O)c1c[nH]c(C=O)n1 + hydrogen ([H][H])	0.643	0.283
COC(=O)c1c[nH]c(Cc2ccccc2)n1 + nitric acid (O[N+](=O)[O-]) ⇌ COC(=O)c1c[nH]c(Cc2ccc([N+](=O)[O-])cc2)n1 + water (O)	-1.288	-1.216
COC(=O)c1c[nH]c(Cc2ccccc2)n1 + nitric acid (O[N+](=O)[O-]) ⇌ COC(=O)c1nc(Cc2ccccc2)[nH]c1[N+](=O)[O-] + water (O)	-0.962	-0.898
COC(=O)c1c[nH]c(Cc2ccccc2)n1 + chlorine (ClCl) ⇌ COC(=O)c1c[nH]c(Cc2ccc(Cl)cc2)n1 + hydrogen chloride (Cl)	-1.254	-1.222
COC(=O)c1c[nH]c(Cc2ccccc2)n1 + chlorine (ClCl) ⇌ COC(=O)c1c[nH]c(C(Cl)c2ccccc2)n1 + hydrogen chloride (Cl)	-1.161	-1.125
COC(=O)c1c[nH]c(Cc2ccccc2)n1 + chlorine (ClCl) ⇌ O=C(OCCl)c1c[nH]c(Cc2ccccc2)n1 + hydrogen chloride (Cl)	-1.239	-1.197
COC(=O)c1c[nH]c(Cc2ccccc2)n1 + methane (C) ⇌ COC(=O)c1c[nH]c(C)n1 + toluene (Cc1ccccc1)	0.141	-0.028
COC(=O)c1c[nH]c(Cc2ccccc2)n1 + methane (C) ⇌ methyl formate (COC=O) + Cc1c[nH]c(Cc2ccccc2)n1	0.361	0.245
COC(=O)c1c[nH]c(Cc2ccccc2)n1 + water (O) ⇌ methanol (CO) + O=C(O)c1c[nH]c(Cc2ccccc2)n1	0.118	0.073
COC(=O)c1c[nH]c(F)n1 + chlorine (ClCl) ⇌ O=C(OCCl)c1c[nH]c(F)n1 + hydrogen chloride (Cl)	-1.219	-1.185
COC(=O)c1c[nH]c(F)n1 + water (O) ⇌ methanol (CO) + O=C(O)c1c[nH]c(F)n1	0.165	0.127
COC(=O)c1c[nH]c(F)n1 + methane (C) ⇌ methyl formate (COC=O) + Cc1c[nH]c(F)n1	0.312	0.214
COC(=O)c1c[nH]c(F)n1 + nitric acid (O[N+](=O)[O-]) ⇌ COC(=O)c1nc(F)[nH]c1[N+](=O)[O-] + water (O)	-0.869	-0.811
COC(=O)c1c[nH]c(F)n1 + chlorine (ClCl) ⇌ COC(=O)c1nc(F)[nH]c1Cl + hydrogen chloride (Cl)	-1.033	-1.011
COC(=O)c1c[nH]c(N(C)C)n1 + chlorine (ClCl) ⇌ CN(C)c1nc(C(=O)OCCl)c[nH]1 + hydrogen chloride (Cl)	-1.246	-1.209
COC(=O)c1c[nH]c(N(C)C)n1 + water (O) ⇌ CN(C)c1nc(C(=O)O)c[nH]1 + methanol (CO)	0.118	0.076
COC(=O)c1c[nH]c(N(C)C)n1 + chlorine (ClCl) ⇌ COC(=O)c1c[nH]c(N(C)CCl)n1 + hydrogen chloride (Cl)	-1.424	-1.390
COC(=O)c1c[nH]c(N(C)C)n1 + chlorine (ClCl) ⇌ COC(=O)c1nc(N(C)C)[nH]c1Cl + hydrogen chloride (Cl)	-1.078	-1.056
COC(=O)c1c[nH]c(N(C)C)n1 + methane (C) ⇌ methyl formate (COC=O) + Cc1c[nH]c(N(C)C)n1	0.371	0.268
COC(=O)c1c[nH]c(N(C)C)n1 + nitric acid (O[N+](=O)[O-]) ⇌ COC(=O)c1nc(N(C)C)[nH]c1[N+](=O)[O-] + water (O)	-1.053	-1.005
COC(=O)c1c[nH]c(N)n1 + chlorine (ClCl) ⇌ Nc1nc(C(=O)OCCl)c[nH]1 + hydrogen chloride (Cl)	-1.240	-1.207
COC(=O)c1c[nH]c(N)n1 + methane (C) ⇌ methyl formate (COC=O) + Cc1c[nH]c(N)n1	0.359	0.259
COC(=O)c1c[nH]c(N)n1 + nitric acid (O[N+](=O)[O-]) ⇌ COC(=O)c1nc(N)[nH]c1[N+](=O)[O-] + water (O)	-0.999	-0.940
COC(=O)c1c[nH]c(N)n1 + chlorine (ClCl) ⇌ COC(=O)c1nc(N)[nH]c1Cl + hydrogen chloride (Cl)	-1.065	-1.042
COC(=O)c1c[nH]c(N)n1 + water (O) ⇌ methanol (CO) + Nc1nc(C(=O)O)c[nH]1	0.128	0.089